Computed enthalpies of isomers of C10H9ClO (gas phase, 298.15 K, machine-learned potential, ±2 kJ/mol)

isomer: enthalpy above the lowest of these (kJ/mol)
O=C(/C=C/c1ccccc1)CCl: 0
O=Cc1cccc(/C=C/CCl)c1: 6
ClC=C=CCOc1ccccc1: 167
CO[C@@H]1C=C1c1ccc(Cl)cc1: 211
COC1=C[C@@H]1c1ccc(Cl)cc1: 229